**Bonds broken and formed, computed (gas phase, 298.15 K, bond dissociation enthalpies in kJ/mol, ±2 kJ/mol)**

COP(C)(=O)OCBr + hydrogen chloride (Cl) -> COP(=O)(CCl)OCBr + hydrogen ([H][H]); broken C-H in COP(C)(=O)OCBr 435.0, Cl-H in hydrogen chloride (Cl) 431.1; formed C-Cl in COP(=O)(CCl)OCBr 330.7, H-H in hydrogen ([H][H]) 435.4; ΔH 866.1 - 766.1 = 100.0 kJ/mol

CN(C)C(=O)CCCO + hydrogen peroxide (OO) -> CN(CO)C(=O)CCCO + water (O); broken C-H in CN(C)C(=O)CCCO 387.6, O-O in hydrogen peroxide (OO) 209.5; formed C-O in CN(CO)C(=O)CCCO 383.2, H-O in water (O) 496.4; ΔH 597.1 - 879.6 = -282.5 kJ/mol